Reaction enthalpies from bond strengths, calculated (isolated molecules, 298.15 K, bond dissociation enthalpies in kJ/mol, ±2 kJ/mol)

O=[N+]([O-])c1cc(O)cs1 + ammonia (N) → Nc1csc([N+](=O)[O-])c1 + water (O)
Broken: C-O in O=[N+]([O-])c1cc(O)cs1 466, N-H in ammonia (N) 449
Formed: C-N in Nc1csc([N+](=O)[O-])c1 441, O-H in water (O) 496
ΔH = 915 - 937 = -22 kJ/mol